Bonds broken and formed (calculated, isolated molecules, 298.15 K, bond dissociation enthalpies in kcal/mol, machine-learned potential, ±0.5 kcal/mol)

C#CC[SiH3] + S -> [SiH3]CS + C#C; broken C-C in C#CC[SiH3] 123.7, S-H in S 90.9; formed C-S in [SiH3]CS 72.0, C-H in C#C 133.2; ΔH 214.6 - 205.2 = 9.4 kcal/mol

C=CC=NOC + O -> COO + C=CC=N; broken O-N in C=CC=NOC 55.5, O-H in O 118.6; formed O-O in COO 44.1, N-H in C=CC=N 91.1; ΔH 174.1 - 135.2 = 38.9 kcal/mol

CP(C)CC(F)CCl + C -> CP(C)C + CC(F)CCl; broken P-C in CP(C)CC(F)CCl 74.4, C-H in C 104.7; formed P-C in CP(C)C 74.2, C-H in CC(F)CCl 103.7; ΔH 179.1 - 177.9 = 1.2 kcal/mol

O=C=CC=CCCl + OO -> O + O=C=CC=CC(O)Cl; broken H-C in O=C=CC=CCCl 80.6, O-O in OO 50.1; formed H-O in O 118.6, C-O in O=C=CC=CC(O)Cl 78.4; ΔH 130.7 - 197.0 = -66.3 kcal/mol